**Enthalpies of isomers of C3H9OPS2, calculated (isolated molecules, 298.15 K, ±0.7 kJ/mol)**

isomer: ΔH relative to the lowest isomer listed (kJ/mol)
CSC[P@@H][S@@](C)=O: 0
CSC[P@@H][S@](C)=O: 2